Calculated effects of one substituent (gas phase, 298.15 K, from a machine-learned potential, ±0.6 kcal/mol)

**Bond dissociation enthalpy**

substituent: molecule | product | bond dissociation enthalpy (kcal/mol)
- mercapto: O=C(NC(S)Cc1ccccc1)c1ccccc1 | O=C([N]C(S)Cc1ccccc1)c1ccccc1 + [H] | 104.8
- amino: NC(Cc1ccccc1)NC(=O)c1ccccc1 | NC(Cc1ccccc1)[N]C(=O)c1ccccc1 + [H] | 105.5
- H: O=C(NCCc1ccccc1)c1ccccc1 | O=C([N]CCc1ccccc1)c1ccccc1 + [H] | 105.9
- methyl: CC(Cc1ccccc1)NC(=O)c1ccccc1 | CC(Cc1ccccc1)[N]C(=O)c1ccccc1 + [H] | 106.8
- chloro: O=C(NC(Cl)Cc1ccccc1)c1ccccc1 | O=C([N]C(Cl)Cc1ccccc1)c1ccccc1 + [H] | 107.2
- hydroxy: O=C(NC(O)Cc1ccccc1)c1ccccc1 | O=C([N]C(O)Cc1ccccc1)c1ccccc1 + [H] | 107.3
- bromo: O=C(NC(Br)Cc1ccccc1)c1ccccc1 | O=C([N]C(Br)Cc1ccccc1)c1ccccc1 + [H] | 107.5
- fluoro: O=C(NC(F)Cc1ccccc1)c1ccccc1 | O=C([N]C(F)Cc1ccccc1)c1ccccc1 + [H] | 108.3

- phenyl: Cc1ccc(-c2ccccc2)nn1 | Cc1c[c]c(-c2ccccc2)nn1 + [H] | 109.6
- tert-butyl: Cc1ccc(C(C)(C)C)nn1 | Cc1c[c]c(C(C)(C)C)nn1 + [H] | 109.7
- vinyl: C=Cc1ccc(C)nn1 | C=Cc1[c]cc(C)nn1 + [H] | 110.0
- amino: Cc1ccc(N)nn1 | Cc1c[c]c(N)nn1 + [H] | 110.4
- ethyl: CCc1ccc(C)nn1 | CCc1[c]cc(C)nn1 + [H] | 110.5
- aminomethyl: Cc1ccc(CN)nn1 | Cc1c[c]c(CN)nn1 + [H] | 110.8
- benzyl: Cc1ccc(Cc2ccccc2)nn1 | Cc1c[c]c(Cc2ccccc2)nn1 + [H] | 110.9
- H: Cc1cccnn1 | Cc1c[c]cnn1 + [H] | 111.1
- hydroxymethyl: Cc1ccc(CO)nn1 | Cc1c[c]c(CO)nn1 + [H] | 111.2
- mercapto: Cc1ccc(S)nn1 | Cc1c[c]c(S)nn1 + [H] | 111.3
- ethynyl: C#Cc1ccc(C)nn1 | C#Cc1[c]cc(C)nn1 + [H] | 111.9
- acetoxy: CC(=O)Oc1ccc(C)nn1 | CC(=O)Oc1[c]cc(C)nn1 + [H] | 112.4
- bromo: Cc1ccc(Br)nn1 | Cc1c[c]c(Br)nn1 + [H] | 112.4
- methoxy: COc1ccc(C)nn1 | COc1[c]cc(C)nn1 + [H] | 112.5
- acetamido: CC(=O)Nc1ccc(C)nn1 | CC(=O)Nc1[c]cc(C)nn1 + [H] | 112.7
- hydroxy: Cc1ccc(O)nn1 | Cc1c[c]c(O)nn1 + [H] | 112.7
- fluoro: Cc1ccc(F)nn1 | Cc1c[c]c(F)nn1 + [H] | 112.9
- formyl: Cc1ccc(C=O)nn1 | Cc1c[c]c(C=O)nn1 + [H] | 113.4
- carbamoyl: Cc1ccc(C(N)=O)nn1 | Cc1c[c]c(C(N)=O)nn1 + [H] | 114.2
- carboxy: Cc1ccc(C(=O)O)nn1 | Cc1c[c]c(C(=O)O)nn1 + [H] | 114.4

**Proton affinity**

substituent: molecule | product | proton affinity (kcal/mol)
- nitro: COCC(=O)Nc1cccc([N+](=O)[O-])c1 | COCC(=[OH+])Nc1cccc([N+](=O)[O-])c1 | 205.6
- cyano: COCC(=O)Nc1cccc(C#N)c1 | COCC(=[OH+])Nc1cccc(C#N)c1 | 205.8
- trifluoromethyl: COCC(=O)Nc1cccc(C(F)(F)F)c1 | COCC(=[OH+])Nc1cccc(C(F)(F)F)c1 | 208.1
- formyl: COCC(=O)Nc1cccc(C=O)c1 | COCC(=[OH+])Nc1cccc(C=O)c1 | 209.8
- bromo: COCC(=O)Nc1cccc(Br)c1 | COCC(=[OH+])Nc1cccc(Br)c1 | 210.3
- carboxy: COCC(=O)Nc1cccc(C(=O)O)c1 | COCC(=[OH+])Nc1cccc(C(=O)O)c1 | 210.9
- ethynyl: C#Cc1cccc(NC(=O)COC)c1 | C#Cc1cccc(NC(=[OH+])COC)c1 | 211.9
- mercapto: COCC(=O)Nc1cccc(S)c1 | COCC(=[OH+])Nc1cccc(S)c1 | 212.1
- carbamoyl: COCC(=O)Nc1cccc(C(N)=O)c1 | COCC(=[OH+])Nc1cccc(C(N)=O)c1 | 212.4
- hydroxy: COCC(=O)Nc1cccc(O)c1 | COCC(=[OH+])Nc1cccc(O)c1 | 213.2
- acetyl: COCC(=O)Nc1cccc(C(C)=O)c1 | COCC(=[OH+])Nc1cccc(C(C)=O)c1 | 213.5
- vinyl: C=Cc1cccc(NC(=O)COC)c1 | C=Cc1cccc(NC(=[OH+])COC)c1 | 213.6
- methoxycarbonyl: COCC(=O)Nc1cccc(C(=O)OC)c1 | COCC(=[OH+])Nc1cccc(C(=O)OC)c1 | 214.4
- methyl: COCC(=O)Nc1cccc(C)c1 | COCC(=[OH+])Nc1cccc(C)c1 | 214.7
- amino: COCC(=O)Nc1cccc(N)c1 | COCC(=[OH+])Nc1cccc(N)c1 | 215.6
- methylthio: COCC(=O)Nc1cccc(SC)c1 | COCC(=[OH+])Nc1cccc(SC)c1 | 216.2
- cyclopropyl: COCC(=O)Nc1cccc(C2CC2)c1 | COCC(=[OH+])Nc1cccc(C2CC2)c1 | 216.6
- aminomethyl: COCC(=O)Nc1cccc(CN)c1 | COCC(=[OH+])Nc1cccc(CN)c1 | 216.7
- dimethylamino: COCC(=O)Nc1cccc(N(C)C)c1 | COCC(=[OH+])Nc1cccc(N(C)C)c1 | 217.4
- hydroxymethyl: COCC(=O)Nc1cccc(CO)c1 | COCC(=[OH+])Nc1cccc(CO)c1 | 217.6